Calculated bond dissociation enthalpy by substituent (gas phase, 298.15 K, machine-learned potential, ±0.5 kcal/mol):

substituent: molecule; product; bond dissociation enthalpy (kcal/mol)
tert-butyl: CC(C)(C)c1cccc(C(N)=O)c1; CC(C)(C)c1[c]c(C(N)=O)ccc1 + [H]; 109.7
dimethylamino: CN(C)c1cccc(C(N)=O)c1; CN(C)c1[c]c(C(N)=O)ccc1 + [H]; 110.5
carbamoyl: NC(=O)c1cccc(C(N)=O)c1; NC(=O)c1[c]c(C(N)=O)ccc1 + [H]; 110.5
cyclopropyl: NC(=O)c1cccc(C2CC2)c1; NC(=O)c1[c]c(C2CC2)ccc1 + [H]; 110.7
H: NC(=O)c1ccccc1; NC(=O)c1[c]cccc1 + [H]; 110.8
2-hydroxyethyl: NC(=O)c1cccc(CCO)c1; NC(=O)c1[c]c(CCO)ccc1 + [H]; 110.8
benzyl: NC(=O)c1cccc(Cc2ccccc2)c1; NC(=O)c1[c]c(Cc2ccccc2)ccc1 + [H]; 111.1
methylthio: CSc1cccc(C(N)=O)c1; CSc1[c]c(C(N)=O)ccc1 + [H]; 111.2
mercapto: NC(=O)c1cccc(S)c1; NC(=O)c1[c]c(S)ccc1 + [H]; 111.2
2-oxopropyl: CC(=O)Cc1cccc(C(N)=O)c1; CC(=O)Cc1[c]c(C(N)=O)ccc1 + [H]; 111.5
methoxycarbonyl: COC(=O)c1cccc(C(N)=O)c1; COC(=O)c1[c]c(C(N)=O)ccc1 + [H]; 111.9
methylsulfinyl: CS(=O)c1cccc(C(N)=O)c1; CS(=O)c1[c]c(C(N)=O)ccc1 + [H]; 112.0
ethynyl: C#Cc1cccc(C(N)=O)c1; C#Cc1[c]c(C(N)=O)ccc1 + [H]; 112.0
carboxy: NC(=O)c1cccc(C(=O)O)c1; NC(=O)c1[c]c(C(=O)O)ccc1 + [H]; 112.1
bromo: NC(=O)c1cccc(Br)c1; NC(=O)c1[c]c(Br)ccc1 + [H]; 112.1
trifluoromethyl: NC(=O)c1cccc(C(F)(F)F)c1; NC(=O)c1[c]c(C(F)(F)F)ccc1 + [H]; 112.2
chloro: NC(=O)c1cccc(Cl)c1; NC(=O)c1[c]c(Cl)ccc1 + [H]; 112.6
cyano: N#Cc1cccc(C(N)=O)c1; N#Cc1[c]c(C(N)=O)ccc1 + [H]; 112.6
nitro: NC(=O)c1cccc([N+](=O)[O-])c1; NC(=O)c1[c]c([N+](=O)[O-])ccc1 + [H]; 113.5